A distorted molecule, calculated positions (Å) and forces (eV/Å, ±0.009). Atoms in the order of the SMILES, hydrogens last

N=C(CCF)OCC(F)F

Energy above the relaxed shape: 0.325 eV

atom	x (Å)	y (Å)	z (Å)	Fx (eV/Å)	Fy (eV/Å)	Fz (eV/Å)
N1	1.036	0.747	0.247	-0.067	-0.027	-0.062
C2	0.216	-0.040	-0.312	-0.056	0.194	-0.557
C3	-0.293	-0.044	-1.727	0.040	0.003	0.020
C4	0.513	0.797	-2.682	0.016	0.014	-0.067
F5	0.402	2.144	-2.351	-0.001	-0.024	0.001
O6	-0.360	-1.053	0.374	0.296	0.836	-0.379
C7	0.032	-1.072	1.713	-1.998	-4.997	1.444
C8	-0.736	-0.171	2.598	-0.102	1.319	0.180
F9	-0.382	-0.390	3.892	0.052	-0.135	-0.220
F10	-2.074	-0.381	2.502	0.167	-0.165	-0.093
H11	1.348	1.460	-0.402	-0.010	0.002	0.002
H12	-1.330	0.295	-1.719	-0.014	-0.001	-0.003
H13	-0.303	-1.075	-2.083	-0.002	0.012	-0.004
H14	0.145	0.681	-3.700	0.012	0.006	0.022
H15	1.572	0.540	-2.650	-0.016	0.005	0.006
H16	1.072	-1.031	1.876	1.144	0.521	-0.009
H17	-0.299	-2.172	2.047	0.736	2.205	-0.497
H18	-0.530	0.864	2.346	-0.199	0.230	0.217